**Calculated conformers (gas phase, atoms numbered as in the SMILES, hydrogens last, machine-learned potential, ±0.004 eV)**

C=C[C@H](CF)OC/C=C/P(C)C:

conformer	shape	relative energy (eV)
1	C1-C2-C3-C4 -115°; C2-C3-C4-F5 64°; C2-C3-O6-C7 -68°; C3-O6-C7-C8 -174°; O6-C7-C8-C9 2°	0.000
2	C1-C2-C3-C4 -119°; C2-C3-C4-F5 64°; C2-C3-O6-C7 -67°; C3-O6-C7-C8 -170°; O6-C7-C8-C9 -127°	0.021
3	C1-C2-C3-C4 -109°; C2-C3-C4-F5 69°; C2-C3-O6-C7 -147°; C3-O6-C7-C8 79°; O6-C7-C8-C9 6°	0.036
4	C1-C2-C3-C4 -118°; C2-C3-C4-F5 -52°; C2-C3-O6-C7 -68°; C3-O6-C7-C8 -176°; O6-C7-C8-C9 -128°	0.036
5	C1-C2-C3-C4 125°; C2-C3-C4-F5 65°; C2-C3-O6-C7 -146°; C3-O6-C7-C8 -179°; O6-C7-C8-C9 1°	0.042

C=C[C@H](CF)OC/C=C\P(C)C:

conformer	shape	relative energy (eV)
1	C1-C2-C3-C4 -122°; C2-C3-C4-F5 171°; C2-C3-O6-C7 -76°; C3-O6-C7-C8 -73°; O6-C7-C8-C9 130°	0.000
2	C1-C2-C3-C4 -114°; C2-C3-C4-F5 -55°; C2-C3-O6-C7 -64°; C3-O6-C7-C8 177°; O6-C7-C8-C9 -72°	0.051
3	C1-C2-C3-C4 111°; C2-C3-C4-F5 58°; C2-C3-O6-C7 -82°; C3-O6-C7-C8 178°; O6-C7-C8-C9 -138°	0.062
4	C1-C2-C3-C4 -108°; C2-C3-C4-F5 179°; C2-C3-O6-C7 -140°; C3-O6-C7-C8 76°; O6-C7-C8-C9 -126°	0.083